Bond dissociation enthalpy by substituent, calculated (gas phase, 298.15 K, from a machine-learned potential, ±2 kJ/mol)

substituent: molecule; product; bond dissociation enthalpy (kJ/mol)
tert-butyl: CCc1cscc1C(C)(C)C; CCc1cs[c]c1C(C)(C)C + [H]; 486
carbamoyl: CCc1cscc1C(N)=O; CCc1cs[c]c1C(N)=O + [H]; 488
acetyl: CCc1cscc1C(C)=O; CCc1cs[c]c1C(C)=O + [H]; 489
isopropyl: CCc1cscc1C(C)C; CCc1cs[c]c1C(C)C + [H]; 489
dimethylamino: CCc1cscc1N(C)C; CCc1cs[c]c1N(C)C + [H]; 491
ethyl: CCc1cscc1CC; CCc1[c]scc1CC + [H]; 491
aminomethyl: CCc1cscc1CN; CCc1cs[c]c1CN + [H]; 491
cyclopropyl: CCc1cscc1C1CC1; CCc1cs[c]c1C1CC1 + [H]; 491
methyl: CCc1cscc1C; CCc1cs[c]c1C + [H]; 491
H: CCc1ccsc1; CCc1c[c]sc1 + [H]; 492
benzyl: CCc1cscc1Cc1ccccc1; CCc1cs[c]c1Cc1ccccc1 + [H]; 492
hydroxymethyl: CCc1cscc1CO; CCc1cs[c]c1CO + [H]; 492
acetoxy: CCc1cscc1OC(C)=O; CCc1cs[c]c1OC(C)=O + [H]; 493
phenyl: CCc1cscc1-c1ccccc1; CCc1cs[c]c1-c1ccccc1 + [H]; 493
amino: CCc1cscc1N; CCc1cs[c]c1N + [H]; 493
formyl: CCc1cscc1C=O; CCc1cs[c]c1C=O + [H]; 494
methylthio: CCc1cscc1SC; CCc1cs[c]c1SC + [H]; 495
methoxy: CCc1cscc1OC; CCc1cs[c]c1OC + [H]; 495
mercapto: CCc1cscc1S; CCc1cs[c]c1S + [H]; 495
acetamido: CCc1cscc1NC(C)=O; CCc1cs[c]c1NC(C)=O + [H]; 495
methoxycarbonyl: CCc1cscc1C(=O)OC; CCc1cs[c]c1C(=O)OC + [H]; 495
hydroxy: CCc1cscc1O; CCc1cs[c]c1O + [H]; 496
ethynyl: C#Cc1cscc1CC; C#Cc1[c]scc1CC + [H]; 496
carboxy: CCc1cscc1C(=O)O; CCc1cs[c]c1C(=O)O + [H]; 496
trifluoromethyl: CCc1cscc1C(F)(F)F; CCc1cs[c]c1C(F)(F)F + [H]; 498
bromo: CCc1cscc1Br; CCc1cs[c]c1Br + [H]; 498
cyano: CCc1cscc1C#N; CCc1cs[c]c1C#N + [H]; 498
chloro: CCc1cscc1Cl; CCc1cs[c]c1Cl + [H]; 499
methylsulfonyl: CCc1cscc1S(C)(=O)=O; CCc1cs[c]c1S(C)(=O)=O + [H]; 501
fluoro: CCc1cscc1F; CCc1cs[c]c1F + [H]; 502
nitro: CCc1cscc1[N+](=O)[O-]; CCc1cs[c]c1[N+](=O)[O-] + [H]; 503

hydroxy: O=C(CO)CB(O)O; O=C([CH]O)CB(O)O + [H]; 337
chloro: O=C(CCl)CB(O)O; O=C([CH]Cl)CB(O)O + [H]; 373
methyl: CCC(=O)CB(O)O; C[CH]C(=O)CB(O)O + [H]; 382
chloromethyl: O=C(CCCl)CB(O)O; O=C([CH]CCl)CB(O)O + [H]; 387
hydroxymethyl: O=C(CCO)CB(O)O; O=C([CH]CO)CB(O)O + [H]; 388
H: CC(=O)CB(O)O; [CH2]C(=O)CB(O)O + [H]; 403

methylthio: CSC(NC(=O)c1ccccc1)C(=O)O; CSC([NH])C(=O)O + O=[C]c1ccccc1; 399
carboxy: O=C(NC(C(=O)O)C(=O)O)c1ccccc1; O=[C]c1ccccc1 + [NH]C(C(=O)O)C(=O)O; 401
methoxy: COC(NC(=O)c1ccccc1)C(=O)O; COC([NH])C(=O)O + O=[C]c1ccccc1; 402
carbamoyl: NC(=O)C(NC(=O)c1ccccc1)C(=O)O; [NH]C(C(N)=O)C(=O)O + O=[C]c1ccccc1; 402
mercapto: O=C(NC(S)C(=O)O)c1ccccc1; O=[C]c1ccccc1 + [NH]C(S)C(=O)O; 403
bromo: O=C(NC(Br)C(=O)O)c1ccccc1; O=[C]c1ccccc1 + [NH]C(Br)C(=O)O; 405
H: O=C(O)CNC(=O)c1ccccc1; [NH]CC(=O)O + O=[C]c1ccccc1; 405
dimethylamino: CN(C)C(NC(=O)c1ccccc1)C(=O)O; CN(C)C([NH])C(=O)O + O=[C]c1ccccc1; 407
tert-butyl: CC(C)(C)C(NC(=O)c1ccccc1)C(=O)O; CC(C)(C)C([NH])C(=O)O + O=[C]c1ccccc1; 408
cyano: N#CC(NC(=O)c1ccccc1)C(=O)O; N#CC([NH])C(=O)O + O=[C]c1ccccc1; 408
isopropyl: CC(C)C(NC(=O)c1ccccc1)C(=O)O; CC(C)C([NH])C(=O)O + O=[C]c1ccccc1; 408
fluoro: O=C(NC(F)C(=O)O)c1ccccc1; O=[C]c1ccccc1 + [NH]C(F)C(=O)O; 408
methyl: CC(NC(=O)c1ccccc1)C(=O)O; CC([NH])C(=O)O + O=[C]c1ccccc1; 409
ethynyl: C#CC(NC(=O)c1ccccc1)C(=O)O; C#CC([NH])C(=O)O + O=[C]c1ccccc1; 409
ethyl: CCC(NC(=O)c1ccccc1)C(=O)O; CCC([NH])C(=O)O + O=[C]c1ccccc1; 410
vinyl: C=CC(NC(=O)c1ccccc1)C(=O)O; C=CC([NH])C(=O)O + O=[C]c1ccccc1; 410
nitro: O=C(NC(C(=O)O)[N+](=O)[O-])c1ccccc1; O=[C]c1ccccc1 + [NH]C(C(=O)O)[N+](=O)[O-]; 411
amino: NC(NC(=O)c1ccccc1)C(=O)O; [NH]C(N)C(=O)O + O=[C]c1ccccc1; 411
cyclopropyl: O=C(NC(C(=O)O)C1CC1)c1ccccc1; O=[C]c1ccccc1 + [NH]C(C(=O)O)C1CC1; 411
chloro: O=C(NC(Cl)C(=O)O)c1ccccc1; O=[C]c1ccccc1 + [NH]C(Cl)C(=O)O; 411
trifluoromethyl: O=C(NC(C(=O)O)C(F)(F)F)c1ccccc1; O=[C]c1ccccc1 + [NH]C(C(=O)O)C(F)(F)F; 412
formyl: O=CC(NC(=O)c1ccccc1)C(=O)O; [NH]C(C=O)C(=O)O + O=[C]c1ccccc1; 412
methylsulfonyl: CS(=O)(=O)C(NC(=O)c1ccccc1)C(=O)O; CS(=O)(=O)C([NH])C(=O)O + O=[C]c1ccccc1; 413
acetyl: CC(=O)C(NC(=O)c1ccccc1)C(=O)O; CC(=O)C([NH])C(=O)O + O=[C]c1ccccc1; 414
acetoxy: CC(=O)OC(NC(=O)c1ccccc1)C(=O)O; CC(=O)OC([NH])C(=O)O + O=[C]c1ccccc1; 414
acetamido: CC(=O)NC(NC(=O)c1ccccc1)C(=O)O; CC(=O)NC([NH])C(=O)O + O=[C]c1ccccc1; 415
hydroxy: O=C(NC(O)C(=O)O)c1ccccc1; O=[C]c1ccccc1 + [NH]C(O)C(=O)O; 416
methoxycarbonyl: COC(=O)C(NC(=O)c1ccccc1)C(=O)O; COC(=O)C([NH])C(=O)O + O=[C]c1ccccc1; 420
aminomethyl: NCC(NC(=O)c1ccccc1)C(=O)O; [NH]C(CN)C(=O)O + O=[C]c1ccccc1; 421
hydroxymethyl: O=C(NC(CO)C(=O)O)c1ccccc1; O=[C]c1ccccc1 + [NH]C(CO)C(=O)O; 421